**Tautomers (computed, gas phase, 298.15 K, ±0.02 eV)**

tautomer A	tautomer B	ΔH (A to B) (eV)	ΔG (A to B) (eV)	B at equilibrium (%)
CSc1csc(S)n1	CSc1csc(=S)[nH]1	-0.102	-0.081	96
Nc1cc2cccc(O)c2[nH]1	N=C1Cc2cccc(O)c2N1	0.087	0.081	4
Nc1cc2cccc(O)c2[nH]1	NC1=Nc2c(O)cccc2C1	-0.139	-0.119	>99
C=Cc1cccc(C=C)c1C(C)=O	C=Cc1cccc(C=C)c1C(=C)O	0.441	0.472	<1
CCC(=O)OCC1CC1	CC=C(O)OCC1CC1	1.115	1.098	<1
C#CCC(=O)Nc1cccc(C(=O)O)c1	C#CC=C(O)Nc1cccc(C(=O)O)c1	0.740	0.750	<1
C#CCC(=O)Nc1cccc(C(=O)O)c1	C#CCC(O)=Nc1cccc(C(=O)O)c1	0.588	0.603	<1
CCN(C)C(=O)CC(=O)O	CCN(C)C(=O)C=C(O)O	0.354	0.386	<1
CCN(C)C(=O)CC(=O)O	CCN(C)C(O)=CC(=O)O	0.241	0.279	<1